## Electron affinities of radicals (computed, isolated molecules, 298.15 K, machine-learned potential, ±0.5 kcal/mol)

radical	anion	electron affinity (kcal/mol)
CSc1cscc1[S]	CSc1cscc1[S-]	57.0